## Geometry and vibrations (calculated, gas phase, Å, at the energy minimum)

### ClC[C@@H](Cl)c1cccs1, C6H6Cl2S

Frequencies (harmonic, cm-1): 26, 66, 130, 180, 182, 267, 338, 419, 525, 582, 596, 661, 714, 750, 763, 799, 850, 870, 917, 936, 1062, 1068, 1102, 1171, 1210, 1230, 1274, 1306, 1350, 1409, 1480, 1489, 1582, 3098, 3116, 3170, 3213, 3230, 3256
Zero-point energy: 66.3 kcal/mol
Entropy at 298.15 K (vibrations below 60 cm^-1 counted as 60): 402.2 J/(mol K)
Rotational constants (GHz): 1.183, 0.825, 0.598

15
C6H6Cl2S
H 1.775 2.302 -2.084
C 1.091 1.590 -1.655
C 0.245 0.736 -2.302
S 0.969 1.443 0.046
Cl -1.787 0.728 2.083
C -0.823 -0.443 1.103
C -0.516 -0.053 -1.398
H 0.919 -0.309 2.370
H 0.167 0.675 -3.375
Cl 1.071 -2.369 1.246
H -1.241 -0.795 -1.697
H -0.306 -1.470 2.924
H -1.525 -1.204 0.772
C 0.191 -1.051 2.056
C -0.231 0.218 -0.089

### ClCC[C@@H](Cl)C1CC1, C6H10Cl2

Frequencies (harmonic, cm-1): 46, 76, 107, 163, 212, 276, 307, 395, 445, 477, 666, 704, 784, 826, 850, 893, 945, 954, 995, 1044, 1056, 1080, 1121, 1135, 1169, 1183, 1201, 1225, 1241, 1285, 1312, 1347, 1393, 1440, 1468, 1476, 1492, 1519, 3038, 3084, 3097, 3104, 3144, 3151, 3165, 3166, 3232, 3246
Zero-point energy: 94.0 kcal/mol
Entropy at 298.15 K (vibrations below 60 cm^-1 counted as 60): 398.3 J/(mol K)
Rotational constants (GHz): 1.894, 0.848, 0.683

18
C6H10Cl2
C -0.263 -2.634 0.248
H 0.713 3.175 -0.917
H -1.316 -0.846 0.772
H -1.109 -3.297 0.404
H -0.835 1.261 -1.336
C -0.114 1.153 -0.536
H 0.372 -3.030 -0.539
C 0.806 2.306 -0.284
H -0.038 1.585 1.640
Cl 1.331 -0.765 -1.778
C -0.726 -1.228 -0.064
C -0.306 2.013 0.684
H -1.155 2.678 0.704
C 0.392 -0.238 -0.328
Cl 0.699 -2.681 1.757
H 1.815 2.070 0.022
H -1.377 -1.269 -0.940
H 1.110 -0.253 0.491

### ClCCc1cccs1, C6H7ClS

Frequencies (harmonic, cm-1): 36, 76, 97, 248, 293, 310, 506, 574, 605, 690, 710, 755, 777, 789, 847, 871, 916, 1001, 1060, 1063, 1097, 1134, 1205, 1270, 1273, 1319, 1361, 1397, 1480, 1489, 1501, 1579, 3060, 3092, 3109, 3158, 3206, 3225, 3256
Zero-point energy: 72.1 kcal/mol
Entropy at 298.15 K (vibrations below 60 cm^-1 counted as 60): 380.7 J/(mol K)
Rotational constants (GHz): 4.369, 0.629, 0.576

15
C6H7ClS
H 3.259 0.121 -1.657
C 0.155 -0.405 -0.068
H 0.829 -0.013 1.938
C -2.108 0.615 -0.094
S 0.881 -0.420 -1.628
H 3.232 0.428 0.952
H -1.978 1.004 -1.100
H -1.822 1.378 0.624
Cl -3.854 0.313 0.130
H -1.663 -1.423 -0.580
C 2.372 0.163 0.357
C 1.076 -0.076 0.888
C -1.309 -0.661 0.114
H -1.483 -1.035 1.123
C 2.413 0.012 -0.999

### Clc1ccc([C@@H](Cl)COc2ccccc2)cc1, C14H12Cl2O

Frequencies (harmonic, cm-1): 18, 23, 36, 62, 89, 120, 150, 201, 218, 239, 262, 304, 349, 402, 414, 419, 463, 498, 513, 540, 597, 622, 640, 664, 702, 724, 764, 777, 818, 831, 836, 839, 872, 899, 964, 978, 982, 998, 1014, 1031, 1036, 1045, 1090, 1105, 1113, 1122, 1134, 1171, 1196, 1198, 1226, 1239, 1250, 1279, 1312, 1328, 1330, 1360, 1378, 1413, 1445, 1492, 1517, 1533, 1536, 1625, 1638, 1649, 1653, 3023, 3077, 3117, 3185, 3185, 3185, 3192, 3206, 3213, 3214, 3215, 3220
Zero-point energy: 140.6 kcal/mol
Entropy at 298.15 K (vibrations below 60 cm^-1 counted as 60): 522.5 J/(mol K)
Rotational constants (GHz): 0.509, 0.193, 0.153

29
C14H12Cl2O
Cl -3.365 1.250 -1.232
C 2.520 1.000 0.813
H -0.378 2.008 2.281
C -1.195 -3.427 -2.003
C 3.391 1.281 1.851
H -1.183 2.290 0.146
H -0.040 -2.879 -3.720
C -1.500 -0.706 -1.550
C 0.672 1.798 2.149
H 1.181 2.489 4.108
H -2.380 -3.718 -0.241
C -0.765 -1.161 -2.639
C -0.608 -2.522 -2.874
H -2.668 -1.294 0.156
C 2.918 1.819 3.047
Cl -1.015 -5.124 -2.289
C -1.004 1.222 -0.000
O 0.377 0.955 -0.116
C 1.158 1.261 0.961
C -2.079 -1.634 -0.686
H 2.870 0.581 -0.120
C 1.563 2.072 3.187
H -1.201 1.325 -2.128
H -1.442 0.671 0.836
H 3.600 2.037 3.855
H -0.308 -0.449 -3.313
H 4.446 1.081 1.728
C -1.930 -2.995 -0.906
C -1.636 0.767 -1.303

### Clc1ccc(C[C@@H](Cl)c2cccs2)cc1, C12H10Cl2S

Frequencies (harmonic, cm-1): 22, 32, 47, 56, 101, 153, 164, 202, 262, 303, 328, 375, 415, 422, 426, 518, 540, 589, 598, 643, 655, 670, 713, 727, 762, 788, 826, 842, 844, 869, 870, 916, 941, 965, 983, 1036, 1041, 1063, 1100, 1119, 1121, 1166, 1198, 1217, 1225, 1235, 1273, 1312, 1330, 1340, 1352, 1403, 1439, 1480, 1491, 1531, 1579, 1621, 1647, 3057, 3093, 3115, 3174, 3180, 3210, 3212, 3213, 3227, 3255
Zero-point energy: 116.7 kcal/mol
Entropy at 298.15 K (vibrations below 60 cm^-1 counted as 60): 497.4 J/(mol K)
Rotational constants (GHz): 0.750, 0.244, 0.202

25
C12H10Cl2S
H 1.007 -0.450 -1.536
C 0.795 1.625 1.287
C 2.909 1.963 0.411
H -2.431 -1.797 0.624
C -2.265 0.051 -2.192
H -0.468 0.655 -3.189
S 2.927 0.298 0.815
C -0.067 -0.508 -1.421
C 1.715 2.548 0.717
C -0.608 -1.203 -0.339
C 0.280 -1.834 0.698
C -2.830 -0.634 -1.126
H 3.788 2.423 -0.007
C -1.994 -1.256 -0.206
C 0.574 -0.853 1.838
Cl 1.485 -1.730 3.122
H 1.227 -2.148 0.258
Cl -3.294 0.834 -3.345
C -0.887 0.119 -2.351
H -0.199 -2.716 1.122
H -0.359 -0.540 2.303
H -0.211 1.875 1.588
H -3.904 -0.680 -1.023
H 1.502 3.592 0.551
C 1.310 0.364 1.401

### F[C@@H](Cl)COc1ccccc1, C8H8ClFO

Frequencies (harmonic, cm-1): 36, 52, 93, 145, 234, 238, 265, 396, 418, 458, 513, 515, 590, 622, 702, 764, 794, 831, 873, 899, 942, 979, 999, 1015, 1045, 1094, 1107, 1126, 1150, 1172, 1197, 1257, 1282, 1289, 1331, 1360, 1383, 1438, 1493, 1504, 1535, 1639, 1653, 3031, 3088, 3136, 3186, 3193, 3206, 3213, 3219
Zero-point energy: 91.1 kcal/mol
Entropy at 298.15 K (vibrations below 60 cm^-1 counted as 60): 418.6 J/(mol K)
Rotational constants (GHz): 2.939, 0.382, 0.350

19
C8H8ClFO
C -0.187 0.111 0.424
C 1.077 1.581 2.422
F -2.287 -0.958 -2.881
H -0.011 0.006 -2.267
H 1.568 2.151 3.196
H 2.673 1.809 1.011
C -0.248 -0.905 -1.712
C -0.186 1.032 2.644
C -0.819 0.302 1.652
H 1.574 0.513 -0.757
H 0.665 -1.484 -1.554
C 1.073 0.651 0.189
C 1.695 1.387 1.197
C -1.223 -1.723 -2.519
H -1.797 -0.130 1.805
O -0.889 -0.623 -0.490
Cl -0.412 -2.309 -3.982
H -1.590 -2.587 -1.973
H -0.678 1.174 3.595